Reaction enthalpies from bond strengths (computed, isolated molecules, 298.15 K, bond dissociation enthalpies in kcal/mol, ±0.5 kcal/mol)

C=COCC=CCCO + methane (C) -> methanol (CO) + C=COCC=CCC: ΔH 6.6 kcal/mol
  broken: O-C in C=COCC=CCCO 95.7, C-H in methane (C) 104.7
  formed: O-C in methanol (CO) 91.8, C-H in C=COCC=CCC 102.0

C=COCC=CCN + hydrogen bromide (Br) -> NCBr + C=CCOC=C: ΔH 1.8 kcal/mol
  broken: C-C in C=COCC=CCN 94.2, Br-H in hydrogen bromide (Br) 87.2
  formed: C-Br in NCBr 68.1, C-H in C=CCOC=C 111.5